**Computed bonds broken and formed (gas phase, 298.15 K, bond dissociation enthalpies in kJ/mol, ±2 kJ/mol)**

CCc1csc(O)n1 + bromine, BrBr → hydrogen bromide, Br + CC(Br)c1csc(O)n1
Broken: H-C in CCc1csc(O)n1 363, Br-Br in bromine, BrBr 192
Formed: H-Br in hydrogen bromide, Br 365, C-Br in CC(Br)c1csc(O)n1 240
ΔH = 555 - 605 = -50 kJ/mol